**Bond dissociation enthalpies (calculated, isolated molecules, 298.15 K, machine-learned potential, ±0.5 kcal/mol)**

COc1ccc(C2=NCCO2)cc1:

bond,radicals formed,bond dissociation enthalpy (kcal/mol)
C-O,[CH3] + [O]c1ccc(C2=NCCO2)cc1,64.5
C-O,C[O] + [c]1ccc(C2=NCCO2)cc1,102.5
C-C,COc1cc[c]cc1 + [C]1=NCCO1,124.8
C-H,[CH2]Oc1ccc(C2=NCCO2)cc1 + [H],97.8
C-H,COc1[c]cc(C2=NCCO2)cc1 + [H],112.8
C-H,COc1c[c]c(C2=NCCO2)cc1 + [H],113.7
C-H,COc1ccc(C2=N[CH]CO2)cc1 + [H],84.4
C-H,COc1ccc(C2=NC[CH]O2)cc1 + [H],95.1

CP(C)C1=NCCO1:

bond,radicals formed,bond dissociation enthalpy (kcal/mol)
C-P,[CH3] + C[P]C1=NCCO1,72.9
C-P,C[P]C + [C]1=NCCO1,88.8
C-H,[CH2]P(C)C1=NCCO1 + [H],98.3
C-H,CP(C)C1=N[CH]CO1 + [H],86.5
C-H,CP(C)C1=NC[CH]O1 + [H],95.2

CS(=O)(=O)C1=NCCO1:

bond,radicals formed,bond dissociation enthalpy (kcal/mol)
C-S,[CH3] + O=[S](=O)C1=NCCO1,75.6
C-S,C[S](=O)=O + [C]1=NCCO1,77.5
C-H,[CH2]S(=O)(=O)C1=NCCO1 + [H],105.2
C-H,CS(=O)(=O)C1=N[CH]CO1 + [H],87.1
C-H,CS(=O)(=O)C1=NC[CH]O1 + [H],96.4

CS(=O)C1=NCCO1:

bond,radicals formed,bond dissociation enthalpy (kcal/mol)
C-S,[CH3] + O=[S]C1=NCCO1,51.9
C-S,C[S]=O + [C]1=NCCO1,62.1
C-H,[CH2]S(=O)C1=NCCO1 + [H],102.8
C-H,CS(=O)C1=N[CH]CO1 + [H],86.6
C-H,CS(=O)C1=NC[CH]O1 + [H],96.0

C[Si](C)(C)C1=NCCO1:

bond,radicals formed,bond dissociation enthalpy (kcal/mol)
C-Si,[CH3] + C[Si](C)C1=NCCO1,91.7
C-Si,C[Si](C)C + [C]1=NCCO1,105.8
C-H,[CH2][Si](C)(C)C1=NCCO1 + [H],101.0
C-H,C[Si](C)(C)C1=N[CH]CO1 + [H],85.4
C-H,C[Si](C)(C)C1=NC[CH]O1 + [H],94.7

Cc1ccc(C2=NCCO2)cc1:

bond,radicals formed,bond dissociation enthalpy (kcal/mol)
C-C,[CH3] + [c]1ccc(C2=NCCO2)cc1,103.5
C-C,Cc1cc[c]cc1 + [C]1=NCCO1,123.6
C-H,[CH2]c1ccc(C2=NCCO2)cc1 + [H],88.7
C-H,Cc1[c]cc(C2=NCCO2)cc1 + [H],112.7
C-H,Cc1c[c]c(C2=NCCO2)cc1 + [H],114.4
C-H,Cc1ccc(C2=N[CH]CO2)cc1 + [H],84.1
C-H,Cc1ccc(C2=NC[CH]O2)cc1 + [H],95.1